Acidities, computed (gas phase, 298.15 K, machine-learned potential, ±0.6 kcal/mol)

COc1oc(C(N)=O)cc1S:

| ion formed | atom | deprotonation enthalpy (kcal/mol) |
| --- | --- | --- |
| COc1oc(C(N)=O)cc1[S-] | S | 333.5 |
| COc1oc(C([NH-])=O)cc1S | N | 353.4 |

COc1oc(C2CC2)cc1S(C)(=O)=O:

| ion formed | atom | deprotonation enthalpy (kcal/mol) |
| --- | --- | --- |
| [CH2-]S(=O)(=O)c1cc(C2CC2)oc1OC | C | 365.2 |

COc1oc(CN)cc1C:

| ion formed | atom | deprotonation enthalpy (kcal/mol) |
| --- | --- | --- |
| COc1oc(C[NH-])cc1C | N | 391.0 |

COc1oc(Cc2ccccc2)cc1CN:

| ion formed | atom | deprotonation enthalpy (kcal/mol) |
| --- | --- | --- |
| COc1oc(Cc2ccccc2)cc1C[NH-] | N | 389.5 |